## Calculated reaction thermochemistry (isolated molecules, 298.15 K, ±0.7 kcal/mol)

reaction: type | reaction enthalpy (kcal/mol)
Nc1ccc(O)cc1 + chlorine, ClCl → Nc1ccc(O)c(Cl)c1 + hydrogen chloride, Cl: chlorination of the aromatic ring | -31.0
Nc1ccc(OC(F)(F)F)cc1 + chlorine, ClCl → Nc1ccc(OC(F)(F)F)c(Cl)c1 + hydrogen chloride, Cl: chlorination of the aromatic ring | -28.2